## Computed vibrations of COC(=O)[C@@H]1c2c(nnn2C)C[C@H](N)[C@H]1C(=O)[C@@H](C)NN, C12H20N6O3 (isolated molecules, harmonic)

Vibrational wavenumbers, cm⁻¹: 27, 44, 55, 62, 76, 90, 106, 131, 135, 142, 164, 172, 177, 195, 202, 221, 244, 248, 268, 288, 294, 314, 326, 337, 358, 367, 415, 427, 458, 498, 517, 548, 629, 662, 685, 706, 713, 745, 751, 808, 833, 837, 862, 872, 881, 913, 945, 988, 998, 1039, 1047, 1058, 1065, 1082, 1098, 1118, 1126, 1144, 1149, 1153, 1172, 1188, 1195, 1223, 1224, 1244, 1251, 1280, 1294, 1304, 1313, 1320, 1322, 1329, 1344, 1351, 1370, 1390, 1405, 1415, 1432, 1456, 1476, 1488, 1490, 1495, 1496, 1506, 1506, 1509, 1521, 1542, 1625, 1652, 1668, 1754, 1791, 3021, 3041, 3044, 3054, 3064, 3064, 3066, 3085, 3109, 3120, 3140, 3145, 3155, 3179, 3182, 3452, 3463, 3503, 3578, 3598
Zero-point energy: 214.7 kcal/mol
Entropy at 298.15 K (vibrations below 60 cm^-1 counted as 60): 633.2 J/(mol K)
Rotational constants (GHz): 0.461, 0.269, 0.194